# Calculated enthalpies of homolysis (gas phase, 298.15 K, some bonds left out, from a machine-learned potential, ±2 kJ/mol)

## CC(=O)OC1CCC(Cl)C1

bond: radicals formed | enthalpy of homolysis (kJ/mol)
C-Cl: CC(=O)OC1C[CH]CC1 + chlorine atom, [Cl] | 346.9
C-O: CC([O])=O + ClC1C[CH]CC1 | 367.0
C-C: methyl radical, [CH3] + O=[C]OC1CCC(Cl)C1 | 393.5
C-H: CC(=O)OC1CC[C](Cl)C1 + hydrogen atom, [H] | 397.6
C-H: CC(=O)OC1[CH]C(Cl)CC1 + hydrogen atom, [H] | 405.5
C-H: CC(=O)OC1C[CH]C(Cl)C1 + hydrogen atom, [H] | 405.7
C-H: CC(=O)O[C]1CCC(Cl)C1 + hydrogen atom, [H] | 410.2
C-H: [CH2]C(=O)OC1CCC(Cl)C1 + hydrogen atom, [H] | 412.0
C-H: CC(=O)OC1[CH]CC(Cl)C1 + hydrogen atom, [H] | 412.6
C-O: acetyl radical, C[C]=O + [O]C1CCC(Cl)C1 | 418.2

## CC(C)(C)c1cc(Br)[nH]n1

C-C: methyl radical, [CH3] + C[C](C)c1cc(Br)[nH]n1 | 323.8
C-Br: CC(C)(C)c1c[c][nH]n1 + bromine atom, [Br] | 359.4
N-H: CC(C)(C)C1=N[N]C(Br)=C1 + hydrogen atom, [H] | 423.5
C-H: [CH2]C(C)(C)c1cc(Br)[nH]n1 + hydrogen atom, [H] | 428.9
C-C: tert-butyl radical, C[C](C)C + Brc1c[c]n[nH]1 | 443.3
C-H: CC(C)(C)c1[c]c(Br)[nH]n1 + hydrogen atom, [H] | 505.9

## CC(CC(N)=O)N[N+](=O)[O-]

N-N: CC([NH])CC(N)=O + O=[N+][O-] | 216.1
C-C: C[CH]N[N+](=O)[O-] + [CH2]C(N)=O | 348.1
C-C: methyl radical, [CH3] + NC(=O)C[CH]N[N+](=O)[O-] | 353.6
C-C: [CH2]C(C)N[N+](=O)[O-] + N[C]=O | 377.5
C-N: C[CH]CC(N)=O + [NH][N+](=O)[O-] | 390.8
C-H: C[C](CC(N)=O)N[N+](=O)[O-] + hydrogen atom, [H] | 401.3
C-H: CC([CH]C(N)=O)N[N+](=O)[O-] + hydrogen atom, [H] | 402.9
C-N: CC(C[C]=O)N[N+](=O)[O-] + amino radical, [NH2] | 422.1
C-H: [CH2]C(CC(N)=O)N[N+](=O)[O-] + hydrogen atom, [H] | 430.6
N-H: CC(CC(N)=O)[N][N+](=O)[O-] + hydrogen atom, [H] | 431.1
N-H: CC(CC([NH])=O)N[N+](=O)[O-] + hydrogen atom, [H] | 476.0

## CS(=O)(=O)CNC(=O)NCC1CC1

C-S: C[S](=O)=O + [CH2]NC(=O)NCC1CC1 | 283.1
C-S: methyl radical, [CH3] + O=C(NCC1CC1)NC[S](=O)=O | 300.2
C-N: CS(=O)(=O)CNC([NH])=O + [CH2]C1CC1 | 379.0
C-H: CS(=O)(=O)CNC(=O)N[CH]C1CC1 + hydrogen atom, [H] | 388.5
C-H: CS(=O)(=O)[CH]NC(=O)NCC1CC1 + hydrogen atom, [H] | 390.4
C-C: [CH2]NC(=O)NCS(C)(=O)=O + [CH]1CC1 | 392.3
C-N: [CH2]S(C)(=O)=O + [NH]C(=O)NCC1CC1 | 398.4
C-N: CS(=O)(=O)C[NH] + O=[C]NCC1CC1 | 404.1
C-N: CS(=O)(=O)CN[C]=O + [NH]CC1CC1 | 407.4
C-H: [CH2]S(=O)(=O)CNC(=O)NCC1CC1 + hydrogen atom, [H] | 435.8
N-H: CS(=O)(=O)CNC(=O)[N]CC1CC1 + hydrogen atom, [H] | 437.3
N-H: CS(=O)(=O)C[N]C(=O)NCC1CC1 + hydrogen atom, [H] | 440.9
C-H: CS(=O)(=O)CNC(=O)NC[C]1CC1 + hydrogen atom, [H] | 446.4
C-H: CS(=O)(=O)CNC(=O)NCC1[CH]C1 + hydrogen atom, [H] | 454.7

## CC(C)(C)c1csc(S(C)(=O)=O)n1

C-S: CC(C)(C)c1csc([S](=O)=O)n1 + methyl radical, [CH3] | 307.4
C-C: methyl radical, [CH3] + C[C](C)c1csc(S(C)(=O)=O)n1 | 323.5
C-S: CC(C)(C)c1cs[c]n1 + C[S](=O)=O | 325.6
C-H: [CH2]C(C)(C)c1csc(S(C)(=O)=O)n1 + hydrogen atom, [H] | 430.4
C-H: [CH2]S(=O)(=O)c1nc(C(C)(C)C)cs1 + hydrogen atom, [H] | 437.9
C-C: tert-butyl radical, C[C](C)C + CS(=O)(=O)c1n[c]cs1 | 440.6
C-H: CC(C)(C)c1[c]sc(S(C)(=O)=O)n1 + hydrogen atom, [H] | 493.7

## CSC1CN(C=O)CO1

C-S: C[S] + O=CN1C[CH]OC1 | 296.5
C-S: methyl radical, [CH3] + O=CN1COC([S])C1 | 318.4
C-N: CSC1C[N]CO1 + formyl radical, [CH]=O | 364.9
C-H: CSC1[CH]N(C=O)CO1 + hydrogen atom, [H] | 383.7
C-H: CS[C]1CN(C=O)CO1 + hydrogen atom, [H] | 387.7
C-H: CSC1CN(C=O)[CH]O1 + hydrogen atom, [H] | 388.4
C-H: CSC1CN([C]=O)CO1 + hydrogen atom, [H] | 394.6
C-H: [CH2]SC1CN(C=O)CO1 + hydrogen atom, [H] | 397.6

## CC1CC(C2CC2)CCC1=O

C-C: methyl radical, [CH3] + O=C1[CH]CC(C2CC2)CC1 | 341.1
C-H: C[C]1CC(C2CC2)CCC1=O + hydrogen atom, [H] | 366.9
C-H: CC1CC(C2CC2)C[CH]C1=O + hydrogen atom, [H] | 384.1
C-H: CC1C[C](C2CC2)CCC1=O + hydrogen atom, [H] | 403.4
C-C: CC1C[CH]CCC1=O + [CH]1CC1 | 412.1
C-H: CC1CC(C2CC2)[CH]CC1=O + hydrogen atom, [H] | 414.0
C-H: CC1[CH]C(C2CC2)CCC1=O + hydrogen atom, [H] | 415.0
C-H: [CH2]C1CC(C2CC2)CCC1=O + hydrogen atom, [H] | 426.8
C-H: CC1CC([C]2CC2)CCC1=O + hydrogen atom, [H] | 445.0
C-H: CC1CC(C2[CH]C2)CCC1=O + hydrogen atom, [H] | 455.5

## CC(C)C1C(C)(C(F)(F)F)CCC(C)(C)C1(Br)C(N)=O

C-Br: CC(C)C1[C](C(N)=O)C(C)(C)CCC1(C)C(F)(F)F + bromine atom, [Br] | 245.4
C-C: CC(C)C1[C](Br)C(C)(C)CCC1(C)C(F)(F)F + N[C]=O | 321.5
C-C: methyl radical, [CH3] + C[CH]C1C(C)(C(F)(F)F)CCC(C)(C)C1(Br)C(N)=O | 326.6
C-H: C[C](C)C1C(C)(C(F)(F)F)CCC(C)(C)C1(Br)C(N)=O + hydrogen atom, [H] | 377.6
C-C: C[C]1CCC(C)(C)C(Br)(C(N)=O)C1C(C)C + F[C](F)F | 380.0
C-H: CC(C)C1C(C)(C(F)(F)F)[CH]CC(C)(C)C1(Br)C(N)=O + hydrogen atom, [H] | 414.1
C-N: CC(C)C1C(Br)([C]=O)C(C)(C)CCC1(C)C(F)(F)F + amino radical, [NH2] | 415.7
C-H: CC(C)C1C(C)(C(F)(F)F)C[CH]C(C)(C)C1(Br)C(N)=O + hydrogen atom, [H] | 417.0
C-H: [CH2]C1(C(F)(F)F)CCC(C)(C)C(Br)(C(N)=O)C1C(C)C + hydrogen atom, [H] | 420.6
C-H: [CH2]C(C)C1C(C)(C(F)(F)F)CCC(C)(C)C1(Br)C(N)=O + hydrogen atom, [H] | 422.2
C-H: [CH2]C1(C)CCC(C)(C(F)(F)F)C(C(C)C)C1(Br)C(N)=O + hydrogen atom, [H] | 427.0
N-H: CC(C)C1C(C)(C(F)(F)F)CCC(C)(C)C1(Br)C([NH])=O + hydrogen atom, [H] | 470.2
C-F: CC(C)C1C(C)([C](F)F)CCC(C)(C)C1(Br)C(N)=O + fluorine atom, [F] | 526.4